Bonds broken and formed, calculated (isolated molecules, 298.15 K, bond dissociation enthalpies in kcal/mol, machine-learned potential, ±0.6 kcal/mol)

CC(C)c1ccc2c(Br)c[nH]c2c1 + chlorine (ClCl) → CC(C)(Cl)c1ccc2c(Br)c[nH]c2c1 + hydrogen chloride (Cl)
Broken: C-H in CC(C)c1ccc2c(Br)c[nH]c2c1 86.5, Cl-Cl in chlorine (ClCl) 57.8
Formed: C-Cl in CC(C)(Cl)c1ccc2c(Br)c[nH]c2c1 72.5, H-Cl in hydrogen chloride (Cl) 103.0
ΔH = 144.3 - 175.5 = -31.2 kcal/mol

COc1cccc(CO)n1 + hydrogen chloride (Cl) → COc1cccc(CCl)n1 + water (O)
Broken: C-O in COc1cccc(CO)n1 83.2, Cl-H in hydrogen chloride (Cl) 103.0
Formed: C-Cl in COc1cccc(CCl)n1 71.3, O-H in water (O) 118.6
ΔH = 186.2 - 189.9 = -3.7 kcal/mol